## Reaction thermochemistry, computed (isolated molecules, 298.15 K, machine-learned potential, ±0.5 kcal/mol)

reaction: heat of reaction (kcal/mol)
C=CNC(=O)NN + hydrogen ([H][H]) → CCNC(=O)NN: -25.9
C=CNC(=O)NN + hydrogen chloride (Cl) → CC(Cl)NC(=O)NN: -14.5
C=CNC(=O)NN + water (O) → C=CNC(=O)O + hydrazine (NN): 5.9
C=CNC(=O)NN + hydrogen bromide (Br) → CC(Br)NC(=O)NN: -17.2
C=CNC(=O)NN + 1,3-butadiene (C=CC=C) → NNC(=O)NC1CC=CCC1: -36.5
C=CNC(=O)NN + hydrogen chloride (Cl) → NNC(=O)NCCCl: -11.9
C=CNC(=O)NN + hydrogen bromide (Br) → NNC(=O)NCCBr: -14.0